## Binding of pairs of molecules, computed (isolated molecules, best geometry found, against the relaxed molecules far apart, machine-learned potential, ±0.004 eV)

pair	binding energy (eV)
CC with BrBr	0.075
NO with CC(C)(C)C	0.102
CS(=O)(=O)CN with C=C	0.151
C#CCCCBr with Clc1ccccc1	0.188
C[P@@H]Cl with C1CO1	0.235
O=C(O)N(F)[SiH3] with N#Cc1ccccc1	0.236
O[SiH2]OCS with CSC	0.264
CN=C=S with C1CCOC1	0.272
S=C=NCCCl with CN(C)C	0.276
CC(=O)[SiH2]CS with O	0.290
C[N+](C)(C)C with Cc1ccccc1	0.454
CSC(C)(O)O with CO	0.481